Computed tautomers (isolated molecules, 298.15 K, ±0.4 kcal/mol)

{"tautomer_a": "Cc1nccc(S)n1", "tautomer_b": "C=C1N=CCC(=S)N1", "delta_h_a_to_b_kcal_per_mol": 19.3, "delta_g_a_to_b_kcal_per_mol": 19.9}
{"tautomer_a": "Cc1nccc(S)n1", "tautomer_b": "C=C1N=C(S)C=CN1", "delta_h_a_to_b_kcal_per_mol": 22.8, "delta_g_a_to_b_kcal_per_mol": 23.2}
{"tautomer_a": "Cc1nccc(S)n1", "tautomer_b": "CC1=NC(=S)CC=N1", "delta_h_a_to_b_kcal_per_mol": 25.7, "delta_g_a_to_b_kcal_per_mol": 26.1}